Conformers of COC(=O)C/C(O)=C/C(N)=O (computed, gas phase, atoms numbered as in the SMILES, hydrogens last, ±0.004 eV)

{"conformer": "1", "shape": "C1-O2-C3-O4 1°; O2-C3-C5-C6 -156°; C3-C5-C6-O7 174°; C5-C6-O7-H17 180°; C6-C8-C9-N10 179°; hydrogen bond O7-H···O11 1.64 Å", "relative_energy_ev": 0.000}
{"conformer": "2", "shape": "C1-O2-C3-O4 2°; O2-C3-C5-C6 50°; C3-C5-C6-O7 58°; C5-C6-O7-H17 180°; C6-C8-C9-N10 180°; hydrogen bond O7-H···O11 1.66 Å", "relative_energy_ev": 0.001}
{"conformer": "3", "shape": "C1-O2-C3-O4 0°; O2-C3-C5-C6 -143°; C3-C5-C6-O7 69°; C5-C6-O7-H17 -179°; C6-C8-C9-N10 -179°; hydrogen bond O7-H···O11 1.66 Å", "relative_energy_ev": 0.003}
{"conformer": "4", "shape": "C1-O2-C3-O4 0°; O2-C3-C5-C6 144°; C3-C5-C6-O7 48°; C5-C6-O7-H17 -26°; C6-C8-C9-N10 3°; hydrogen bond O7-H···O4 1.82 Å", "relative_energy_ev": 0.228}
{"conformer": "5", "shape": "C1-O2-C3-O4 -179°; O2-C3-C5-C6 87°; C3-C5-C6-O7 -110°; C5-C6-O7-H17 179°; C6-C8-C9-N10 179°; hydrogen bond O7-H···O11 1.63 Å", "relative_energy_ev": 0.303}